Geometry of N#C[C@H]1N[C@]2(O)NNC[C@H]2O1, C5H8N4O2, calculated (isolated molecules, Å, at the energy minimum):

Rotational constants (GHz): 2.840, 0.812, 0.754

19
N#C[C@H]1N[C@]2(O)NNC[C@H]2O1 C5H8N4O2
H -0.916 -1.666 -1.355
O -1.633 0.379 -0.232
H 0.854 1.012 -2.040
O 0.372 -0.786 1.282
C -0.313 0.150 -0.663
C -0.562 -2.889 0.745
H 1.340 2.241 1.262
N -0.005 1.237 -1.551
C 0.350 -1.829 0.294
C 0.483 1.775 0.785
H -1.763 -0.113 0.587
N 0.329 2.325 -0.613
H 1.692 0.185 0.039
H 1.356 -2.238 0.193
C 0.686 0.323 0.452
N -0.074 -1.229 -1.006
N -1.298 -3.724 1.056
H -0.411 1.927 1.387
H -0.486 2.921 -0.625